**Calculated reaction enthalpies from bond strengths (isolated molecules, 298.15 K, bond dissociation enthalpies in kJ/mol, from a machine-learned potential, ±2 kJ/mol)**

COCC(OC)OC + C -> COCC(C)OC + CO: ΔH 7 kJ/mol
  broken: C-O in COCC(OC)OC 368, C-H in C 438
  formed: C-C in COCC(C)OC 361, O-H in CO 438